Tautomeric equilibria (computed, gas phase, 298.15 K, ±1.7 kJ/mol)

tautomer A	tautomer B	ΔH (A to B) (kJ/mol)	ΔG (A to B) (kJ/mol)	B at equilibrium (%)
C=Cc1cscc1S	C=CC1=CSCC1=S	37	37	<1
CC(=O)Nc1ccsc1	CC(O)=Nc1ccsc1	46	48	<1
CC(=O)Nc1ccsc1	C=C(O)Nc1ccsc1	105	106	<1
CC(=O)c1ccsc1	C=C(O)c1ccsc1	51	53	<1
CC(=O)c1cscc1F	C=C(O)c1cscc1F	47	48	<1